## Bond dissociation enthalpy by substituent (calculated, isolated molecules, 298.15 K, ±2 kJ/mol)

| substituent | molecule | product | bond dissociation enthalpy (kJ/mol) |
| --- | --- | --- | --- |
| formyl | O=CCNCC(F)(F)F | O=C[CH]NCC(F)(F)F + [H] | 313.8 |
| acetyl | CC(=O)CNCC(F)(F)F | CC(=O)[CH]NCC(F)(F)F + [H] | 321.9 |
| vinyl | C=CCNCC(F)(F)F | C=C[CH]NCC(F)(F)F + [H] | 327.4 |
| carboxy | O=C(O)CNCC(F)(F)F | O=C(O)[CH]NCC(F)(F)F + [H] | 336.5 |
| methoxycarbonyl | COC(=O)CNCC(F)(F)F | COC(=O)[CH]NCC(F)(F)F + [H] | 339.2 |
| ethynyl | C#CCNCC(F)(F)F | C#C[CH]NCC(F)(F)F + [H] | 342.8 |
| phenyl | FC(F)(F)CNCc1ccccc1 | FC(F)(F)CN[CH]c1ccccc1 + [H] | 345.2 |
| cyano | N#CCNCC(F)(F)F | N#C[CH]NCC(F)(F)F + [H] | 351.4 |
| nitro | O=[N+]([O-])CNCC(F)(F)F | O=[N+]([O-])[CH]NCC(F)(F)F + [H] | 358.6 |
| carbamoyl | NC(=O)CNCC(F)(F)F | NC(=O)[CH]NCC(F)(F)F + [H] | 368.4 |
| methylsulfonyl | CS(=O)(=O)CNCC(F)(F)F | CS(=O)(=O)[CH]NCC(F)(F)F + [H] | 375.8 |
| methylthio | CSCNCC(F)(F)F | CS[CH]NCC(F)(F)F + [H] | 377.9 |
| mercapto | FC(F)(F)CNCS | FC(F)(F)CN[CH]S + [H] | 378.6 |
| aminomethyl | NCCNCC(F)(F)F | NC[CH]NCC(F)(F)F + [H] | 382.2 |
| cyclopropyl | FC(F)(F)CNCC1CC1 | FC(F)(F)CN[CH]C1CC1 + [H] | 384.3 |
| amino | NCNCC(F)(F)F | N[CH]NCC(F)(F)F + [H] | 384.6 |
| dimethylamino | CN(C)CNCC(F)(F)F | CN(C)[CH]NCC(F)(F)F + [H] | 385.9 |
| methyl | CCNCC(F)(F)F | C[CH]NCC(F)(F)F + [H] | 386.3 |
| hydroxymethyl | OCCNCC(F)(F)F | OC[CH]NCC(F)(F)F + [H] | 386.3 |
| trifluoromethyl | FC(F)(F)CNCC(F)(F)F | FC(F)(F)[CH]NCC(F)(F)F + [H] | 387.3 |
| benzyl | FC(F)(F)CNCCc1ccccc1 | FC(F)(F)CN[CH]Cc1ccccc1 + [H] | 387.7 |
| isopropyl | CC(C)CNCC(F)(F)F | CC(C)[CH]NCC(F)(F)F + [H] | 388.2 |
| ethyl | CCCNCC(F)(F)F | CC[CH]NCC(F)(F)F + [H] | 388.3 |
| tert-butyl | CC(C)(C)CNCC(F)(F)F | CC(C)(C)[CH]NCC(F)(F)F + [H] | 390.1 |
| H | CNCC(F)(F)F | [CH2]NCC(F)(F)F + [H] | 390.3 |
| methoxy | COCNCC(F)(F)F | CO[CH]NCC(F)(F)F + [H] | 396.2 |
| acetamido | CC(=O)NCNCC(F)(F)F | CC(=O)N[CH]NCC(F)(F)F + [H] | 398.3 |
| hydroxy | OCNCC(F)(F)F | O[CH]NCC(F)(F)F + [H] | 401.1 |
| chloro | FC(F)(F)CNCCl | FC(F)(F)CN[CH]Cl + [H] | 403.7 |
| bromo | FC(F)(F)CNCBr | FC(F)(F)CN[CH]Br + [H] | 407.5 |
| acetoxy | CC(=O)OCNCC(F)(F)F | CC(=O)O[CH]NCC(F)(F)F + [H] | 411.5 |
| fluoro | FCNCC(F)(F)F | F[CH]NCC(F)(F)F + [H] | 416.7 |

| substituent | molecule | product | bond dissociation enthalpy (kJ/mol) |
| --- | --- | --- | --- |
| dimethylamino | CN(C)CC(=O)c1cccc([N+](=O)[O-])c1 | CN(C)C[C]=O + O=[N+]([O-])c1c[c]ccc1 | 404.5 |
| bromo | O=C(CBr)c1cccc([N+](=O)[O-])c1 | O=[C]CBr + O=[N+]([O-])c1c[c]ccc1 | 405.0 |
| tert-butyl | CC(C)(C)CC(=O)c1cccc([N+](=O)[O-])c1 | CC(C)(C)C[C]=O + O=[N+]([O-])c1c[c]ccc1 | 405.1 |
| methoxy | COCC(=O)c1cccc([N+](=O)[O-])c1 | COC[C]=O + O=[N+]([O-])c1c[c]ccc1 | 405.4 |
| chloro | O=C(CCl)c1cccc([N+](=O)[O-])c1 | O=[C]CCl + O=[N+]([O-])c1c[c]ccc1 | 405.7 |
| fluoro | O=C(CF)c1cccc([N+](=O)[O-])c1 | O=[C]CF + O=[N+]([O-])c1c[c]ccc1 | 406.3 |
| amino | NCC(=O)c1cccc([N+](=O)[O-])c1 | NC[C]=O + O=[N+]([O-])c1c[c]ccc1 | 407.3 |
| trifluoromethyl | O=C(CC(F)(F)F)c1cccc([N+](=O)[O-])c1 | O=[C]CC(F)(F)F + O=[N+]([O-])c1c[c]ccc1 | 407.9 |
| mercapto | O=C(CS)c1cccc([N+](=O)[O-])c1 | O=[C]CS + O=[N+]([O-])c1c[c]ccc1 | 408.9 |
| vinyl | C=CCC(=O)c1cccc([N+](=O)[O-])c1 | C=CC[C]=O + O=[N+]([O-])c1c[c]ccc1 | 409.0 |
| formyl | O=CCC(=O)c1cccc([N+](=O)[O-])c1 | O=[C]CC=O + O=[N+]([O-])c1c[c]ccc1 | 409.4 |
| H | CC(=O)c1cccc([N+](=O)[O-])c1 | C[C]=O + O=[N+]([O-])c1c[c]ccc1 | 409.7 |
| cyclopropyl | O=C(CC1CC1)c1cccc([N+](=O)[O-])c1 | O=[C]CC1CC1 + O=[N+]([O-])c1c[c]ccc1 | 409.7 |
| isopropyl | CC(C)CC(=O)c1cccc([N+](=O)[O-])c1 | CC(C)C[C]=O + O=[N+]([O-])c1c[c]ccc1 | 409.8 |
| ethyl | CCCC(=O)c1cccc([N+](=O)[O-])c1 | CCC[C]=O + O=[N+]([O-])c1c[c]ccc1 | 410.4 |
| methyl | CCC(=O)c1cccc([N+](=O)[O-])c1 | CC[C]=O + O=[N+]([O-])c1c[c]ccc1 | 410.5 |
| nitro | O=C(C[N+](=O)[O-])c1cccc([N+](=O)[O-])c1 | O=[C]C[N+](=O)[O-] + O=[N+]([O-])c1c[c]ccc1 | 410.7 |
| acetoxy | CC(=O)OCC(=O)c1cccc([N+](=O)[O-])c1 | CC(=O)OC[C]=O + O=[N+]([O-])c1c[c]ccc1 | 410.9 |
| methylthio | CSCC(=O)c1cccc([N+](=O)[O-])c1 | CSC[C]=O + O=[N+]([O-])c1c[c]ccc1 | 411.7 |
| acetyl | CC(=O)CC(=O)c1cccc([N+](=O)[O-])c1 | CC(=O)C[C]=O + O=[N+]([O-])c1c[c]ccc1 | 412.0 |
| carboxy | O=C(O)CC(=O)c1cccc([N+](=O)[O-])c1 | O=[C]CC(=O)O + O=[N+]([O-])c1c[c]ccc1 | 412.3 |
| aminomethyl | NCCC(=O)c1cccc([N+](=O)[O-])c1 | NCC[C]=O + O=[N+]([O-])c1c[c]ccc1 | 412.4 |
| methoxycarbonyl | COC(=O)CC(=O)c1cccc([N+](=O)[O-])c1 | COC(=O)C[C]=O + O=[N+]([O-])c1c[c]ccc1 | 412.6 |
| ethynyl | C#CCC(=O)c1cccc([N+](=O)[O-])c1 | C#CC[C]=O + O=[N+]([O-])c1c[c]ccc1 | 412.7 |
| cyano | N#CCC(=O)c1cccc([N+](=O)[O-])c1 | N#CC[C]=O + O=[N+]([O-])c1c[c]ccc1 | 412.9 |
| carbamoyl | NC(=O)CC(=O)c1cccc([N+](=O)[O-])c1 | NC(=O)C[C]=O + O=[N+]([O-])c1c[c]ccc1 | 412.9 |
| phenyl | O=C(Cc1ccccc1)c1cccc([N+](=O)[O-])c1 | O=[C]Cc1ccccc1 + O=[N+]([O-])c1c[c]ccc1 | 413.8 |
| hydroxymethyl | O=C(CCO)c1cccc([N+](=O)[O-])c1 | O=[C]CCO + O=[N+]([O-])c1c[c]ccc1 | 413.8 |
| acetamido | CC(=O)NCC(=O)c1cccc([N+](=O)[O-])c1 | CC(=O)NC[C]=O + O=[N+]([O-])c1c[c]ccc1 | 418.4 |
| methylsulfonyl | CS(=O)(=O)CC(=O)c1cccc([N+](=O)[O-])c1 | CS(=O)(=O)C[C]=O + O=[N+]([O-])c1c[c]ccc1 | 418.4 |
| hydroxy | O=C(CO)c1cccc([N+](=O)[O-])c1 | O=[C]CO + O=[N+]([O-])c1c[c]ccc1 | 419.0 |